## Enthalpies of isomers (computed, isolated molecules, 298.15 K, machine-learned potential, ±1.7 kJ/mol)

### C15H20N4O3

isomer: relative enthalpy (kJ/mol)
O=C(Cc1ccnnn1)[C@@H]1CCC[C@H]2CCC[C@@H]([N+](=O)[O-])[C@@H]21: 28
O=C(Cc1ccnnn1)[C@@H]1CCC[C@@H]2CCC[C@@H]([N+](=O)[O-])[C@@H]21: 15
O=C(Cc1ccnnn1)[C@@H]1CCC[C@@H]2CCC[C@@H]([N+](=O)[O-])[C@H]21: 7
O=C(Cc1ccnnn1)[C@@H]1CCC[C@@H]2CCC[C@H]([N+](=O)[O-])[C@H]21: 0

### C6H2F3NS

C#Cc1csc(C(F)(F)F)n1: 149
C#Cc1nc(C(F)(F)F)cs1: 140
N#Cc1ccc(C(F)(F)F)s1: 9
N#Cc1cscc1C(F)(F)F: 0